# Reaction enthalpies from bond strengths, computed (gas phase, 298.15 K, bond dissociation enthalpies in kJ/mol, ±2 kJ/mol)

C=CCCC(=O)SC + N (ammonia) -> C=CCCC(=O)SCN + [H][H] (hydrogen)
Broken: C-H in C=CCCC(=O)SC 400, N-H in N (ammonia) 449
Formed: C-N in C=CCCC(=O)SCN 344, H-H in [H][H] (hydrogen) 435
ΔH = 849 - 779 = 70 kJ/mol

C=CCSC(C)=O + Br (hydrogen bromide) -> CC(=O)Br + C=CCS
Broken: C-S in C=CCSC(C)=O 317, Br-H in Br (hydrogen bromide) 365
Formed: C-Br in CC(=O)Br 290, S-H in C=CCS 367
ΔH = 682 - 657 = 25 kJ/mol

CC(=O)CC(=O)SCCl + F (hydrogen fluoride) -> CF (fluoromethane) + O=CCC(=O)SCCl
Broken: C-C in CC(=O)CC(=O)SCCl 360, F-H in F (hydrogen fluoride) 570
Formed: C-F in CF (fluoromethane) 461, C-H in O=CCC(=O)SCCl 370
ΔH = 930 - 831 = 99 kJ/mol